Computed geometry (isolated molecules, Å, at the energy minimum)

26
C10H14N2
H 1.623 0.315 -1.861
C 0.052 -2.025 -0.841
C 0.601 0.130 -1.523
C -1.475 3.262 -0.944
H -1.403 1.720 -2.436
C 0.581 1.868 0.300
H 1.781 -2.682 1.198
H 0.503 3.396 1.800
H 0.510 -4.047 -0.468
C 0.045 -3.215 0.069
H -0.994 -3.503 0.250
H 0.396 -1.965 3.128
H -0.492 -2.129 -1.788
N 0.002 -2.021 2.199
C -0.943 3.736 0.248
N 0.658 -0.950 -0.550
C -0.981 2.090 -1.510
H 0.002 -0.140 -2.401
H -2.277 3.799 -1.431
H 1.377 1.318 0.784
H -1.327 4.643 0.692
H 0.101 -1.105 1.780
C 0.051 1.387 -0.898
H 0.777 -3.930 1.938
C 0.747 -2.986 1.394
C 0.086 3.033 0.871
SMILES: NCC/C=N/Cc1ccccc1

23
C7H14N2
H 0.933 -1.148 1.284
N -0.383 0.429 1.463
H -0.904 -1.436 2.328
H 2.860 0.559 -3.031
C 2.230 0.970 -2.258
H -3.307 -1.158 1.925
C 0.817 0.456 -2.151
N -2.327 -1.196 0.091
H 0.498 -0.297 -2.854
C -1.316 -0.433 2.168
C 0.706 -0.095 1.076
H 0.053 1.161 -1.853
H -1.724 -0.605 -0.468
C 1.710 0.667 0.271
H 2.202 -0.936 -1.155
H -3.182 -1.318 -0.433
H 2.398 2.014 -2.040
H -3.033 0.459 1.265
H -1.533 0.022 3.135
C 1.838 0.082 -1.115
H 1.386 1.706 0.211
H 2.680 0.640 0.774
C -2.601 -0.542 1.368
SMILES: NCC/N=C/CC1CC1

20
C5H12N2O
C -2.178 0.502 -1.454
H 1.324 0.835 1.780
H -1.295 2.464 -1.341
H 0.772 -2.140 1.450
H -2.816 0.659 -0.579
H -1.354 -1.050 -0.735
H 1.669 -1.163 -0.550
H 0.064 -0.113 2.608
H 0.710 1.867 0.016
C -0.971 1.420 -1.367
N -0.283 0.157 0.585
H 2.123 -1.416 2.324
C 0.644 -0.019 1.689
C 1.455 -1.284 1.474
N 2.266 -1.146 0.268
H -2.760 0.743 -2.341
H -0.355 1.311 -2.265
H 2.900 -1.928 0.177
C -0.105 1.160 -0.174
O -1.810 -0.858 -1.564
SMILES: NCC/N=C/CCO

13
C3H7ClN2
Cl 2.280 -2.289 0.298
C -0.913 0.643 0.331
H -1.407 2.596 0.243
H 1.834 -0.065 -1.468
H -0.019 -1.795 0.318
H -0.534 2.209 1.549
N -1.287 1.888 0.955
N 0.255 0.776 -0.540
H -0.748 -0.089 1.124
C 0.968 -0.232 -0.830
H 0.555 -2.278 -1.286
H -1.749 0.298 -0.278
C 0.767 -1.662 -0.415
SMILES: NC/N=C\CCl

15
C3H7N3O2
N 0.650 -2.413 -1.394
C -0.186 -1.958 -0.313
H 0.725 -1.697 -2.105
H 1.585 -2.598 -1.057
C -0.407 0.237 0.420
H -1.191 -1.767 -0.701
N 0.352 -0.774 0.362
H -0.250 -2.748 0.433
H -1.415 0.261 -0.002
N -0.121 2.661 0.199
O -1.254 2.851 -0.217
H 1.122 1.421 1.348
H -0.533 1.699 1.983
C 0.069 1.483 1.103
O 0.855 3.342 -0.059
SMILES: NC/N=C/C[N+](=O)[O-]